Electron affinities of radicals, calculated (gas phase, 298.15 K, ±0.6 kcal/mol)

radical	anion	electron affinity (kcal/mol)
C#CC1=C[N]c2cc(F)ccc21	C#Cc1c[n-]c2cc(F)ccc12	64.4
NC(=O)[CH]C(=O)OCCc1ccccc1	NC(=O)[CH-]C(=O)OCCc1ccccc1	64.6
[C]#Cc1c[nH]c2cc(F)ccc12	[C-]#Cc1c[nH]c2cc(F)ccc12	66.6
[NH]C(=O)CC(=O)OCCc1ccccc1	[NH-]C(=O)CC(=O)OCCc1ccccc1	73.0